**Computed tautomeric equilibria (gas phase, 298.15 K, from a machine-learned potential, ±1.7 kJ/mol)**

tautomer A: tautomer B, ΔH (A to B) (kJ/mol), ΔG (A to B) (kJ/mol), B at equilibrium (%)
- NC1NC(=O)C1C1CCC1: NC1NC(O)=C1C1CCC1, 127.1, 126.7, <1
- NC1NC(=O)C1C1CCC1: NC1N=C(O)C1C1CCC1, 66.0, 66.3, <1
- CNC(=O)NC[N+](=O)[O-]: CNC(=O)NC=[N+]([O-])O, 43.2, 41.3, <1
- CNC(=O)NC[N+](=O)[O-]: CN=C(O)NC=[N+]([O-])O, 115.7, 114.9, <1
- CNC(=O)NC[N+](=O)[O-]: CNC(O)=NC=[N+]([O-])O, 69.6, 72.1, <1
- CNC(=O)NC[N+](=O)[O-]: CN=C(O)NC[N+](=O)[O-], 68.6, 70.5, <1
- COC(=O)CCCCCN(C)C: COC(O)=CCCCCN(C)C, 106.4, 107.4, <1
- CCC1SC1NC(C)=O: CCC1SC1N=C(C)O, 42.1, 46.4, <1
- CCC1SC1NC(C)=O: C=C(O)NC1SC1CC, 95.7, 100.6, <1
- O=C(O)CC(=O)CCO: O=C(O)CC(O)=CCO, 42.8, 42.7, <1
- O=C(O)CC(=O)CCO: O=C(O)C=C(O)CCO, -6.9, -1.6, 66
- O=C(O)CC(=O)CCO: OCC=C(O)C=C(O)O, 101.8, 105.9, <1
- O=C(O)CC(=O)CCO: O=C(C=C(O)O)CCO, 18.4, 24.2, <1
- CC(C)(C)C1CCC1=O: CC(C)(C)C1=C(O)CC1, 57.1, 57.7, <1
- CC(C)(C)C1CCC1=O: CC(C)(C)C1CC=C1O, 62.8, 64.5, <1
- C#CCNC(=O)C(C)N: C#CCNC(O)C(=C)N, 104.6, 107.8, <1
- C#CCNC(=O)C(C)N: C#CCNC(O)=C(C)N, 102.3, 103.9, <1
- C#CCNC(=O)C(C)N: C#CCNC(O)C(C)=N, 88.8, 89.2, <1
- C#CCNC(=O)C(C)N: C#CCN=C(O)C(C)N, 55.0, 57.2, <1
- O=CCC(O)CC(F)(F)F: OC=CC(O)CC(F)(F)F, 37.7, 39.9, <1